Geometry and vibrations (computed, isolated molecules, Å, at the energy minimum):

N#CCc1cccc(/C=C\CN)c1, C11H12N2

25
C11H12N2
N -0.9904 -1.6609 -3.0999
C -1.1466 -2.1109 -2.0467
C -1.3404 -2.6436 -0.6982
C -0.7415 -1.7569 0.3732
C -0.3314 -2.3241 1.5761
C 0.1686 -1.5136 2.5893
C 0.2752 -0.1432 2.3980
C -0.1047 0.4409 1.1854
C 0.0426 1.8921 1.0056
C 0.3559 2.5423 -0.1240
C 0.6899 1.9571 -1.4620
N 1.7208 2.7791 -2.0985
C -0.6328 -0.3830 0.1876
H -0.8966 -3.6376 -0.6552
H -2.4132 -2.7646 -0.5375
H -0.4094 -3.3933 1.7246
H 0.4797 -1.9541 3.5258
H 0.6703 0.4842 3.1860
H -0.0983 2.4852 1.9020
H 0.4225 3.6235 -0.0864
H 0.9702 0.9051 -1.3587
H -0.1928 1.9874 -2.1056
H 2.5958 2.6765 -1.6008
H 1.8851 2.4558 -3.0420
H -0.9785 0.0563 -0.7378

Harmonic vibrations (cm^-1): 23, 36, 62, 109, 121, 174, 212, 242, 252, 322, 349, 363, 419, 440, 457, 513, 563, 626, 692, 701, 738, 742, 815, 861, 897, 914, 931, 948, 960, 967, 994, 1003, 1017, 1066, 1104, 1112, 1174, 1180, 1189, 1231, 1240, 1263, 1297, 1334, 1349, 1358, 1396, 1450, 1469, 1478, 1503, 1524, 1630, 1655, 1661, 1693, 2300, 3012, 3052, 3053, 3102, 3148, 3169, 3175, 3182, 3196, 3203, 3504, 3591
Zero-point energy: 129.4 kcal/mol
Entropy at 298.15 K (vibrations below 60 cm^-1 counted as 60): 465.9 J/(mol K)
Rotational constants (GHz): 0.900, 0.633, 0.394

N#Cc1ccc(-c2cccc(/C=C/O)c2)cc1, C15H11NO

28
C15H11NO
N -2.4039 6.3014 -0.5670
C -2.0486 5.1991 -0.5487
C -1.6131 3.8332 -0.5277
C -1.5398 3.1054 -1.7167
C -1.1231 1.7839 -1.6895
C -0.7739 1.1641 -0.4858
C -0.3355 -0.2472 -0.4636
C -0.9369 -1.1931 -1.2947
C -0.5125 -2.5166 -1.2615
C 0.5079 -2.9103 -0.4083
C 1.1164 -1.9835 0.4464
C 2.1890 -2.3477 1.3763
C 2.4250 -3.5892 1.8119
O 3.4105 -3.9558 2.6694
C 0.6853 -0.6564 0.3961
C -0.8517 1.9068 0.6964
C -1.2662 3.2293 0.6819
H -1.8009 3.5805 -2.6510
H -1.0474 1.2307 -2.6150
H -1.7445 -0.8993 -1.9507
H -0.9774 -3.2446 -1.9112
H 0.8463 -3.9369 -0.4221
H 2.8056 -1.5367 1.7508
H 1.8258 -4.4398 1.5226
H 3.9362 -3.1828 2.8929
H 1.1698 0.0757 1.0303
H -0.6083 1.4356 1.6383
H -1.3340 3.7940 1.6002

Harmonic vibrations (cm^-1): 36, 50, 63, 73, 126, 142, 154, 182, 244, 276, 296, 341, 382, 410, 419, 449, 472, 495, 520, 548, 563, 610, 645, 661, 706, 713, 746, 798, 803, 831, 856, 859, 900, 918, 922, 960, 980, 993, 994, 1014, 1038, 1063, 1118, 1130, 1131, 1192, 1200, 1207, 1225, 1259, 1292, 1315, 1330, 1337, 1341, 1351, 1401, 1430, 1467, 1522, 1552, 1601, 1630, 1650, 1659, 1710, 2279, 3140, 3170, 3182, 3190, 3193, 3194, 3204, 3210, 3211, 3215, 3819
Zero-point energy: 136.2 kcal/mol
Entropy at 298.15 K (vibrations below 60 cm^-1 counted as 60): 505.7 J/(mol K)
Rotational constants (GHz): 1.338, 0.179, 0.161

N#Cc1ccc(-c2cccc(/C=C\O)c2)cc1, C15H11NO

28
C15H11NO
N 5.3277 3.6623 -0.6418
C 4.4241 2.9388 -0.6030
C 3.3079 2.0402 -0.5549
C 3.5144 0.6869 -0.2828
C 2.4327 -0.1781 -0.2372
C 1.1325 0.2852 -0.4588
C -0.0157 -0.6443 -0.4038
C 0.0836 -1.9305 -0.9352
C -1.0124 -2.7852 -0.9013
C -2.2047 -2.3770 -0.3218
C -2.3247 -1.1003 0.2385
C -3.5885 -0.6943 0.8688
C -3.7027 0.0040 2.0057
O -2.6950 0.4538 2.7924
C -1.2238 -0.2411 0.1713
C 0.9415 1.6430 -0.7313
C 2.0160 2.5172 -0.7804
H 4.5156 0.3249 -0.1010
H 2.5946 -1.2214 -0.0052
H 1.0036 -2.2488 -1.4054
H -0.9351 -3.7731 -1.3329
H -3.0516 -3.0490 -0.2911
H -4.5091 -1.0319 0.4144
H -4.6674 0.2578 2.4183
H -1.8595 0.1150 2.4544
H -1.3124 0.7691 0.5522
H -0.0546 2.0135 -0.9283
H 1.8629 3.5636 -1.0000

Harmonic vibrations (cm^-1): 41, 44, 67, 81, 100, 155, 162, 199, 259, 282, 292, 370, 410, 425, 456, 482, 493, 521, 543, 555, 569, 621, 657, 683, 715, 741, 745, 756, 791, 821, 856, 860, 899, 932, 939, 958, 980, 993, 999, 1014, 1038, 1055, 1076, 1113, 1130, 1190, 1200, 1211, 1225, 1228, 1287, 1306, 1324, 1338, 1345, 1370, 1427, 1443, 1464, 1519, 1551, 1602, 1627, 1649, 1660, 1699, 2281, 3168, 3181, 3189, 3191, 3192, 3193, 3205, 3211, 3212, 3222, 3780
Zero-point energy: 136.6 kcal/mol
Entropy at 298.15 K (vibrations below 60 cm^-1 counted as 60): 500.3 J/(mol K)
Rotational constants (GHz): 1.012, 0.223, 0.192